Geometry (computed, gas phase, Å, at the energy minimum)

O=C(O)c1cnc2ccccc2c1, C10H7NO2

20
C10H7NO2
O -2.79 -1.67 -2.11
C -2.03 -0.77 -2.37
O -2.02 -0.15 -3.56
C -1.00 -0.24 -1.44
C -0.14 0.82 -1.80
N 0.77 1.32 -0.99
C 0.89 0.77 0.25
C 1.87 1.30 1.12
C 2.02 0.78 2.38
C 1.21 -0.29 2.83
C 0.26 -0.82 2.00
C 0.08 -0.30 0.70
C -0.89 -0.80 -0.19
H -2.72 -0.56 -4.09
H -0.22 1.27 -2.78
H 2.48 2.12 0.77
H 2.77 1.19 3.05
H 1.35 -0.69 3.82
H -0.37 -1.64 2.33
H -1.54 -1.62 0.09

Rotational constants (GHz): 2.288, 0.493, 0.406

O=C(O)c1cncc(CCO)n1, C7H8N2O3

20
C7H8N2O3
O 0.93 0.84 3.98
C 0.32 1.00 2.97
O -0.44 2.08 2.74
C 0.33 0.02 1.84
C 1.07 -1.15 1.91
N 1.09 -2.03 0.90
C 0.36 -1.71 -0.16
C -0.39 -0.54 -0.25
C -1.18 -0.18 -1.48
C -0.37 0.73 -2.39
O 0.75 -0.02 -2.84
N -0.40 0.33 0.76
H -0.83 1.96 1.85
H 1.65 -1.38 2.80
H 0.37 -2.40 -0.99
H -1.44 -1.08 -2.03
H -2.09 0.33 -1.18
H -0.99 1.04 -3.24
H -0.06 1.62 -1.84
H 1.32 0.55 -3.35

Rotational constants (GHz): 1.737, 0.584, 0.480

O=C(O)c1cncc(NS(=O)(=O)C2CCCCC2)n1, C11H15N3O4S

34
C11H15N3O4S
O 1.26 -6.00 0.76
C 1.63 -4.85 0.75
O 2.66 -4.42 1.47
C 0.96 -3.79 -0.08
C -0.12 -4.09 -0.88
N -0.71 -3.14 -1.62
C -0.22 -1.91 -1.55
C 0.88 -1.61 -0.72
N 1.43 -0.35 -0.56
S 1.22 1.02 -1.47
O 0.67 0.62 -2.73
O 2.47 1.70 -1.39
C 0.00 1.97 -0.59
C 0.51 2.39 0.78
C -0.52 3.28 1.47
C -1.87 2.57 1.57
C -2.36 2.13 0.20
C -1.33 1.24 -0.50
N 1.46 -2.56 0.01
H 2.75 -3.47 1.29
H -0.52 -5.10 -0.93
H -0.67 -1.15 -2.16
H 2.27 -0.32 0.01
H -0.10 2.85 -1.24
H 1.47 2.91 0.68
H 0.69 1.50 1.39
H -0.64 4.20 0.89
H -0.16 3.56 2.45
H -1.77 1.70 2.22
H -2.60 3.23 2.04
H -3.30 1.59 0.28
H -2.55 3.01 -0.42
H -1.68 0.97 -1.50
H -1.20 0.32 0.07

Rotational constants (GHz): 0.605, 0.182, 0.175

O=C(O)c1cncc2c(/C=N\O)cncc12, C10H7N3O3

23
C10H7N3O3
O -2.38 1.07 -2.71
C -2.08 -0.07 -2.47
O -2.59 -1.10 -3.17
C -1.14 -0.51 -1.41
C -1.07 -1.85 -1.09
N -0.27 -2.37 -0.13
C 0.48 -1.54 0.55
C 0.51 -0.13 0.32
C 1.35 0.74 1.05
C 2.24 0.30 2.15
N 1.90 -0.29 3.23
O 0.52 -0.51 3.29
C 1.36 2.07 0.69
N 0.59 2.60 -0.29
C -0.22 1.80 -0.94
C -0.31 0.40 -0.69
H -3.20 -0.71 -3.81
H -1.69 -2.56 -1.62
H 1.12 -1.96 1.31
H 3.29 0.52 2.09
H 0.42 -0.92 4.16
H 2.01 2.77 1.21
H -0.83 2.25 -1.71

Rotational constants (GHz): 1.051, 0.385, 0.299